A relaxed molecule, computed positions (Å). Atoms in the order of the SMILES, hydrogens last

COC(=O)/C=C(/CN)C1CC1

Double bonds: C3=O4, C5=C6

C1: at (-0.349, -2.647, -3.220)
O2: at (-0.919, -1.957, -2.107)
C3: at (-0.062, -1.138, -1.460)
O4: at (1.090, -1.006, -1.807)
C5: at (-0.756, -0.489, -0.338)
C6: at (-0.194, 0.297, 0.599)
C7: at (-1.047, 0.866, 1.715)
N8: at (-2.489, 0.745, 1.622)
C9: at (1.244, 0.634, 0.621)
C10: at (1.915, 1.165, 1.867)
C11: at (1.672, 2.086, 0.716)
H12: at (0.500, -3.246, -2.903)
H13: at (-0.019, -1.941, -3.978)
H14: at (-1.141, -3.280, -3.606)
H15: at (-1.814, -0.699, -0.290)
H16: at (-0.807, 1.925, 1.833)
H17: at (-0.733, 0.389, 2.646)
H18: at (-2.772, -0.225, 1.631)
H19: at (-2.828, 1.145, 0.757)
H20: at (1.857, 0.030, -0.026)
H21: at (1.319, 1.307, 2.755)
H22: at (2.924, 0.829, 2.049)
H23: at (0.899, 2.831, 0.821)
H24: at (2.509, 2.381, 0.102)